Calculated conformers of C#Cc1ccc(O)c2c(/C(=C/[C@@H]3CC[C@H](Cl)S3)CCN)cncc12 (gas phase, atoms numbered as in the SMILES, hydrogens last, ±0.004 eV)

{"conformer": "1", "shape": "C5-C6-O7-H28 167°; C8-C9-C10-C11 111°; C10-C11-C12-C13 -125°; C9-C10-C18-C19 -78°; C10-C18-C19-N20 -70°", "relative_energy_ev": 0.000}
{"conformer": "2", "shape": "C5-C6-O7-H28 164°; C8-C9-C10-C11 76°; C10-C11-C12-C13 -143°; C9-C10-C18-C19 74°; C10-C18-C19-N20 70°", "relative_energy_ev": 0.038}
{"conformer": "3", "shape": "C5-C6-O7-H28 -169°; C8-C9-C10-C11 -77°; C10-C11-C12-C13 -132°; C9-C10-C18-C19 -69°; C10-C18-C19-N20 176°", "relative_energy_ev": 0.060}
{"conformer": "4", "shape": "C5-C6-O7-H28 163°; C8-C9-C10-C11 67°; C10-C11-C12-C13 -130°; C9-C10-C18-C19 94°; C10-C18-C19-N20 -64°", "relative_energy_ev": 0.089}
{"conformer": "5", "shape": "C5-C6-O7-H28 -1°; C8-C9-C10-C11 -114°; C10-C11-C12-C13 -119°; C9-C10-C18-C19 79°; C10-C18-C19-N20 65°", "relative_energy_ev": 0.096}